Bond dissociation enthalpies, computed (gas phase, 298.15 K, ±0.6 kcal/mol)

NCC#CC[N+](=O)[O-]

| bond | radicals formed | bond dissociation enthalpy (kcal/mol) |
| --- | --- | --- |
| C-N | [CH2]C#CCN + O=[N+][O-] | 45.4 |
| C-N | amino radical, [NH2] + [CH2]C#CC[N+](=O)[O-] | 74.2 |
| C-H | N[CH]C#CC[N+](=O)[O-] + hydrogen atom, [H] | 80.5 |
| C-H | NCC#C[CH][N+](=O)[O-] + hydrogen atom, [H] | 86.2 |
| N-H | [NH]CC#CC[N+](=O)[O-] + hydrogen atom, [H] | 101.2 |
| C-C | [CH2]N + [C]#CC[N+](=O)[O-] | 118.7 |
| C-C | [C]#CCN + [CH2][N+](=O)[O-] | 120.0 |

CS(=O)(=O)C1CCC(C(=O)O)CC1

| bond | radicals formed | bond dissociation enthalpy (kcal/mol) |
| --- | --- | --- |
| C-S | methyl radical, [CH3] + O=C(O)C1CCC([S](=O)=O)CC1 | 71.3 |
| C-S | C[S](=O)=O + O=C(O)C1CC[CH]CC1 | 72.1 |
| C-H | CS(=O)(=O)C1CC[C](C(=O)O)CC1 + hydrogen atom, [H] | 91.5 |
| C-C | CS(=O)(=O)C1CC[CH]CC1 + O=[C]O | 91.9 |
| C-H | CS(=O)(=O)[C]1CCC(C(=O)O)CC1 + hydrogen atom, [H] | 97.5 |
| C-H | CS(=O)(=O)C1[CH]CC(C(=O)O)CC1 + hydrogen atom, [H] | 99.8 |
| C-H | CS(=O)(=O)C1C[CH]C(C(=O)O)CC1 + hydrogen atom, [H] | 100.2 |
| C-H | [CH2]S(=O)(=O)C1CCC(C(=O)O)CC1 + hydrogen atom, [H] | 104.3 |
| C-O | CS(=O)(=O)C1CCC([C]=O)CC1 + hydroxyl radical, [OH] | 109.5 |
| O-H | CS(=O)(=O)C1CCC(C([O])=O)CC1 + hydrogen atom, [H] | 110.0 |

CCc1cccc(C(=O)OCc2ccccc2)c1

| bond | radicals formed | bond dissociation enthalpy (kcal/mol) |
| --- | --- | --- |
| C-O | CCc1cccc(C([O])=O)c1 + benzyl radical, [CH2]c1ccccc1 | 76.3 |
| C-C | methyl radical, [CH3] + [CH2]c1cccc(C(=O)OCc2ccccc2)c1 | 77.9 |
| C-H | CCc1cccc(C(=O)O[CH]c2ccccc2)c1 + hydrogen atom, [H] | 85.8 |
| C-H | C[CH]c1cccc(C(=O)OCc2ccccc2)c1 + hydrogen atom, [H] | 87.6 |
| C-O | CCc1cccc([C]=O)c1 + [O]Cc1ccccc1 | 100.2 |
| C-C | [CH2]OC(=O)c1cccc(CC)c1 + phenyl radical, [c]1ccccc1 | 101.5 |
| C-H | [CH2]Cc1cccc(C(=O)OCc2ccccc2)c1 + hydrogen atom, [H] | 101.8 |
| C-C | ethyl radical, [CH2]C + O=C(OCc1ccccc1)c1c[c]ccc1 | 102.5 |
| C-C | CCc1c[c]ccc1 + O=[C]OCc1ccccc1 | 107.4 |
| C-H | CCc1[c]ccc(C(=O)OCc2ccccc2)c1 + hydrogen atom, [H] | 112.5 |
| C-H | CCc1cccc(C(=O)OCc2c[c]ccc2)c1 + hydrogen atom, [H] | 112.6 |
| C-H | CCc1c[c]cc(C(=O)OCc2ccccc2)c1 + hydrogen atom, [H] | 112.7 |
| C-H | CCc1cccc(C(=O)OCc2[c]cccc2)c1 + hydrogen atom, [H] | 112.7 |
| C-H | CCc1cccc(C(=O)OCc2cc[c]cc2)c1 + hydrogen atom, [H] | 112.7 |
| C-H | CCc1[c]c(C(=O)OCc2ccccc2)ccc1 + hydrogen atom, [H] | 113.5 |
| C-H | CCc1cc[c]c(C(=O)OCc2ccccc2)c1 + hydrogen atom, [H] | 113.9 |